Isomers, computed (gas phase, 298.15 K):

C11H11F3N2OS (±0.012 eV):

{"isomer": "C[S@](=O)C[C@](N)(C#N)c1ccc(C(F)(F)F)cc1", "enthalpy_above_the_lowest_of_these_ev": 0.039}
{"isomer": "C[S@](=O)C[C@@](N)(C#N)c1ccc(C(F)(F)F)cc1", "enthalpy_above_the_lowest_of_these_ev": 0.000}

C9H17N7O3S2 (±0.013 eV):

{"isomer": "C[C@]1(CSCS(N)(=O)=O)CC[C@@H](/N=N/c2nnno2)NC1", "enthalpy_above_the_lowest_of_these_ev": 0.052}
{"isomer": "C[C@]1(CSCS(N)(=O)=O)CC[C@H](/N=N/c2nnno2)NC1", "enthalpy_above_the_lowest_of_these_ev": 0.000}

C13H17BNO2P (±0.012 eV):

{"isomer": "C#Cc1cncc2c1[C@H](C)[C@@H](P(C)C)[C@H]2B(O)O", "enthalpy_above_the_lowest_of_these_ev": 0.081}
{"isomer": "C#Cc1cncc2c1[C@H](C)[C@H](P(C)C)[C@H]2B(O)O", "enthalpy_above_the_lowest_of_these_ev": 0.073}
{"isomer": "C#Cc1cncc2c1[C@H](C)[C@H](P(C)C)[C@@H]2B(O)O", "enthalpy_above_the_lowest_of_these_ev": 0.013}
{"isomer": "C#Cc1cncc2c1[C@H](C)[C@@H](P(C)C)[C@@H]2B(O)O", "enthalpy_above_the_lowest_of_these_ev": 0.000}

C12H15P (±0.02 eV):

{"isomer": "C#CC[C@H](c1ccccc1)P(C)C", "enthalpy_above_the_lowest_of_these_ev": 0.860}
{"isomer": "CP(C)C=C=CCc1ccccc1", "enthalpy_above_the_lowest_of_these_ev": 0.666}
{"isomer": "CP(C)C1=C[C@H](c2ccccc2)C1", "enthalpy_above_the_lowest_of_these_ev": 0.562}
{"isomer": "CP(C)/C=C/C=C/c1ccccc1", "enthalpy_above_the_lowest_of_these_ev": 0.000}

C10H10O2S (±0.02 eV):

{"isomer": "C#CCc1cccc(S(C)(=O)=O)c1", "enthalpy_above_the_lowest_of_these_ev": 1.567}
{"isomer": "CC#Cc1cccc(S(C)(=O)=O)c1", "enthalpy_above_the_lowest_of_these_ev": 1.299}
{"isomer": "COc1ccc2cc(SC)oc2c1", "enthalpy_above_the_lowest_of_these_ev": 0.332}
{"isomer": "CSc1cc2ccc(CO)cc2o1", "enthalpy_above_the_lowest_of_these_ev": 0.053}
{"isomer": "CSc1ccc2cc(CO)oc2c1", "enthalpy_above_the_lowest_of_these_ev": 0.000}

C12H15NO2 (±0.03 eV):

{"isomer": "O=C(COc1ccccc1)NCC1CC1", "enthalpy_above_the_lowest_of_these_ev": 0.328}
{"isomer": "CC(C)/C=N/C(=O)COc1ccccc1", "enthalpy_above_the_lowest_of_these_ev": 0.176}
{"isomer": "O=C(C[C@H]1CO1)NCCc1ccccc1", "enthalpy_above_the_lowest_of_these_ev": 0.167}
{"isomer": "C=CCCNC(=O)COc1ccccc1", "enthalpy_above_the_lowest_of_these_ev": 0.000}

C7H12O5S (±0.01 eV):

{"isomer": "CS(=O)(=O)CC(=O)C[C@H](O)[C@H]1CO1", "enthalpy_above_the_lowest_of_these_ev": 0.050}
{"isomer": "CS(=O)(=O)CC(=O)C[C@H](O)[C@@H]1CO1", "enthalpy_above_the_lowest_of_these_ev": 0.000}

C10H9NO (±0.01 eV):

{"isomer": "Cc1ccc([C@H]2O[C@H]2C#N)cc1", "enthalpy_above_the_lowest_of_these_ev": 0.010}
{"isomer": "Cc1ccc([C@H]2O[C@@H]2C#N)cc1", "enthalpy_above_the_lowest_of_these_ev": 0.000}